## Geometry, calculated (isolated molecules, Å, at the energy minimum)

### c1cc(S[C@@]23CCCCC[C@@]24CCC[C@@H]4CCC3)ccn1, C19H27NS

48
C19H27NS
C 0.701 3.474 -0.318
C -0.062 -0.239 0.170
H 0.664 -1.467 1.777
H 1.903 -0.948 0.678
C 1.738 1.832 1.444
H 2.171 1.817 -1.423
C 1.397 0.527 2.166
N -2.930 -3.872 2.893
C 0.707 -1.849 -1.778
H -1.673 -3.426 4.456
C -1.616 -1.859 2.989
C -2.110 -1.435 1.757
C -3.040 -2.253 1.118
C 0.344 1.078 -0.553
H -0.917 -1.247 3.542
H 0.333 4.325 0.253
H 1.146 -1.479 -3.853
H 0.465 3.274 -2.480
C -2.048 -3.076 3.503
H -0.955 3.933 -1.699
C -0.709 1.779 -1.423
H 0.558 0.717 2.839
C -0.346 -1.439 -0.745
H 2.675 1.732 0.889
H -0.534 -2.294 -0.092
H 1.735 3.697 -0.582
H 0.447 -2.859 -2.102
H -3.464 -1.959 0.169
H -4.133 -4.096 1.241
H 2.310 0.199 -0.839
S -1.667 0.132 1.065
H -0.305 2.257 1.105
H -1.280 -1.251 -1.281
C 1.509 0.364 -2.815
C 1.639 0.866 -1.377
H 1.074 1.142 -3.444
H -0.311 -0.721 -3.267
C 0.727 -0.940 -3.002
C -3.412 -3.448 1.722
C 0.603 2.182 0.500
H 1.889 2.631 2.173
H 2.235 0.200 2.784
H -0.887 1.288 -2.379
H -1.660 1.809 -0.894
H 2.528 0.221 -3.182
H 1.701 -1.925 -1.331
C 1.014 -0.603 1.209
C -0.153 3.207 -1.584

Rotational constants (GHz): 0.523, 0.209, 0.185

### c1cc(S[C@@]23CCCCC[C@@]24CCC[C@H]4CCC3)ccn1, C19H27NS

48
C19H27NS
H -1.129 0.677 -3.706
H -1.464 -1.691 -0.863
C -1.624 0.968 -1.637
S 1.724 0.225 -0.432
H 0.770 0.747 2.249
C 4.153 -2.517 1.260
H -1.549 2.229 2.200
C 2.688 -1.232 -0.140
N 4.317 -3.474 0.342
H -2.547 -0.273 0.752
H 0.536 2.324 -0.750
H 2.395 -2.131 -2.077
C 2.868 -2.216 -1.110
H -2.148 3.421 0.144
C -2.181 0.757 0.765
C -0.023 -1.026 1.300
H -1.005 0.827 4.064
H -1.030 -1.598 -3.149
H 0.157 -2.335 -0.936
H -3.095 2.588 -1.856
C -2.015 2.456 -1.809
H 0.751 -1.794 1.288
H -1.756 -0.579 3.337
C -1.398 3.219 -0.622
C -0.677 0.496 -2.730
C -0.340 -0.988 -2.564
H -2.984 1.353 2.649
H 3.825 -4.085 -1.557
C 3.359 -1.392 1.072
C -1.993 1.232 2.207
C 3.678 -3.307 -0.818
H 3.259 -0.650 1.852
H -2.993 1.349 0.337
H 0.015 2.505 0.911
C -0.016 -0.361 -0.082
H -0.964 -1.573 1.403
H 4.682 -2.658 2.194
H -0.978 4.179 -0.919
C -0.333 2.266 -0.092
C -1.173 0.320 3.111
H 0.236 1.093 -2.692
H -2.516 0.335 -1.664
H 0.659 -1.178 -2.958
H 0.719 -0.663 3.280
C 0.160 -0.119 2.517
C -0.984 0.876 -0.216
C -0.429 -1.428 -1.102
H -1.610 2.828 -2.751

Rotational constants (GHz): 0.522, 0.222, 0.183

### C#C[C@@H]1C[N@]1CO, C5H7NO

14
C5H7NO
C -1.071 1.852 1.255
H -0.032 -1.122 1.961
H 2.130 -1.403 0.693
C 1.408 -0.688 0.329
H -0.177 -1.279 -2.189
C 0.140 -0.500 1.093
H -0.367 1.275 -1.072
C -0.492 0.796 1.172
C -0.433 -0.641 -1.347
H -1.514 -0.656 -1.196
H 1.796 0.181 -0.182
H -1.569 2.786 1.342
O 0.015 0.648 -1.694
N 0.166 -1.250 -0.167

Rotational constants (GHz): 3.807, 2.671, 1.892

### C=C[C@@H](OC/C=C/CF)c1ccc([N+](=O)[O-])cc1, C13H14FNO3

32
C13H14FNO3
F -1.423 -3.832 -1.526
N 4.469 1.763 -1.606
C 2.002 -0.012 0.541
H -0.561 0.289 4.367
H -3.558 0.901 0.142
H 2.088 2.827 -2.075
C 0.817 0.639 0.195
H -0.414 1.796 2.434
C 3.204 0.345 -0.047
C -2.197 -1.638 -1.152
C -0.565 -0.092 3.356
H -0.535 -0.857 0.881
H 1.981 -0.806 1.276
H -3.892 -1.671 0.075
H 4.129 -0.150 0.201
H -3.386 -3.390 -1.455
C -3.003 -1.124 -0.225
H -2.497 -2.847 -2.897
C -2.792 0.193 0.460
O -1.550 0.792 0.152
H -2.900 0.067 1.543
C -0.465 0.236 0.884
O 5.474 1.148 -1.283
C 2.042 2.037 -1.343
H -1.307 -1.100 -1.458
C -0.480 0.721 2.305
C -2.459 -2.944 -1.812
C 0.843 1.662 -0.748
H -0.631 -1.165 3.228
C 3.200 1.371 -0.980
H -0.075 2.158 -1.020
O 4.444 2.682 -2.412

Rotational constants (GHz): 0.591, 0.198, 0.174